Bonds broken and formed (computed, gas phase, 298.15 K, bond dissociation enthalpies in kJ/mol, machine-learned potential, ±2 kJ/mol)

CCCC(C)C(C)=O + [H][H] (hydrogen) -> CCCCC (pentane) + CC=O (acetaldehyde); broken C-C in CCCC(C)C(C)=O 342.3, H-H in [H][H] (hydrogen) 435.4; formed C-H in CCCCC (pentane) 412.9, C-H in CC=O (acetaldehyde) 372.9; ΔH 777.7 - 785.8 = -8.1 kJ/mol

CS(=O)(=O)CC=CC(=O)CC1CC1 + N (ammonia) -> NC1CC1 (aminocyclopropane) + CC(=O)C=CCS(C)(=O)=O; broken C-C in CS(=O)(=O)CC=CC(=O)CC1CC1 385.9, N-H in N (ammonia) 448.6; formed C-N in NC1CC1 (aminocyclopropane) 400.2, C-H in CC(=O)C=CCS(C)(=O)=O 401.1; ΔH 834.5 - 801.3 = 33.2 kJ/mol